Enthalpies of homolysis of C=CCCC=N (calculated, gas phase, 298.15 K, ±1.8 kJ/mol)

bond	radicals formed	enthalpy of homolysis (kJ/mol)
C-C	[CH2]C=C + [CH2]C=N	270.5
C-H	C=C[CH]CC=N + [H]	358.4
C-H	C=CC[CH]C=N + [H]	369.7
C-C	[CH2]CC=C + [CH]=N	374.2
N-H	C=CCCC=[N] + [H]	376.6
C-H	C=CCC[C]=N + [H]	399.2
C-C	[CH]=C + [CH2]CC=N	422.1
C-H	C=[C]CCC=N + [H]	450.4
C-H	[CH]=CCCC=N + [H]	463.0